## Bonds broken and formed (computed, gas phase, 298.15 K, bond dissociation enthalpies in kcal/mol, from a machine-learned potential, ±0.7 kcal/mol)

NN(C(=O)Nc1ccccc1)c1cnsn1 + hydrogen peroxide, OO -> NN(C(=O)O)c1cnsn1 + ONc1ccccc1
Broken: C-N in NN(C(=O)Nc1ccccc1)c1cnsn1 88.1, O-O in hydrogen peroxide, OO 50.1
Formed: C-O in NN(C(=O)O)c1cnsn1 111.2, N-O in ONc1ccccc1 49.9
ΔH = 138.2 - 161.1 = -22.9 kcal/mol